# Calculated deprotonation enthalpies (gas phase, 298.15 K, ±0.02 eV)

## CCC1CCCCC1O

ion formed: atom; deprotonation enthalpy (eV)
CCC1CCCCC1[O-]: O; 16.132

## NNC1CCC(N)CC1

N[N-]C1CCC(N)CC1: N; 16.858
[NH-]NC1CCC(N)CC1: N; 16.998
[NH-]C1CCC(NN)CC1: N; 17.011

## CCCC#CCC(N)=O

CCCC#C[CH-]C(N)=O: C; 15.534
CCCC#CCC([NH-])=O: N; 15.535